Isomers of C8H15N5O2 (computed, gas phase, 298.15 K, from a machine-learned potential, ±1 kJ/mol):

| isomer | relative enthalpy (kJ/mol) |
| --- | --- |
| C[C@H](CCCO)/C(Cc1nn[nH]n1)=N/O | 0.0 |
| C[C@H](CCCO)/C(Cc1nn[nH]n1)=N\O | 11.1 |